Calculated conformers (gas phase, atoms numbered as in the SMILES, hydrogens last, from a machine-learned potential, ±0.004 eV):

O=S(=O)(NC(F)(F)F)[C@H]1CCCS[C@@H]1S(=O)(=O)c1ccnnn1:

conformer: shape, ΔE (eV)
1: O1-S2-N4-C5 153°; S2-N4-C5-F6 -69°; O1-S2-C9-C10 -80°; S13-C14-S15-O16 172°; C14-S15-C18-C19 -135°; S2 on C9 axial; S15 on C14 axial, 0.000
2: O1-S2-N4-C5 155°; S2-N4-C5-F6 169°; O1-S2-C9-C10 -77°; S13-C14-S15-O16 175°; C14-S15-C18-C19 -133°, 0.094
3: O1-S2-N4-C5 152°; S2-N4-C5-F6 176°; O1-S2-C9-C10 -82°; S13-C14-S15-O16 -82°; C14-S15-C18-C19 127°; S2 on C9 axial; S15 on C14 axial, 0.095
4: O1-S2-N4-C5 153°; S2-N4-C5-F6 53°; O1-S2-C9-C10 -83°; S13-C14-S15-O16 71°; C14-S15-C18-C19 119°; S2 on C9 axial; S15 on C14 axial, 0.121
5: O1-S2-N4-C5 -1°; S2-N4-C5-F6 -59°; O1-S2-C9-C10 49°; S13-C14-S15-O16 176°; C14-S15-C18-C19 -139°, 0.183

CC(=O)CC(=O)c1cccc(C(=O)O)c1:

1: C1-C2-C4-C5 75°; C2-C4-C5-O6 -94°; C4-C5-C7-C8 -11°; C10-C11-C12-O13 -1°; C11-C12-O14-H24 180°, 0.000
2: C1-C2-C4-C5 78°; C2-C4-C5-O6 -92°; C4-C5-C7-C8 172°; C10-C11-C12-O13 2°; C11-C12-O14-H24 -179°, 0.002
3: C1-C2-C4-C5 -79°; C2-C4-C5-O6 92°; C4-C5-C7-C8 -173°; C10-C11-C12-O13 176°; C11-C12-O14-H24 180°, 0.021
4: C1-C2-C4-C5 -75°; C2-C4-C5-O6 2°; C4-C5-C7-C8 180°; C10-C11-C12-O13 0°; C11-C12-O14-H24 180°, 0.041
5: C1-C2-C4-C5 174°; C2-C4-C5-O6 -105°; C4-C5-C7-C8 -179°; C10-C11-C12-O13 -178°; C11-C12-O14-H24 -180°, 0.044

NC[C@H]1CC[C@H](C(N)=O)C1:

1: H11-N1-C2-C3 -64°; N1-C2-C3-C4 -179°; C5-C6-C7-N8 150°; C6-C7-N8-H21 6°, 0.000
2: H11-N1-C2-C3 -59°; N1-C2-C3-C4 64°; C5-C6-C7-N8 147°; C6-C7-N8-H21 1°, 0.005
3: H11-N1-C2-C3 59°; N1-C2-C3-C4 180°; C5-C6-C7-N8 85°; C6-C7-N8-H21 -7°, 0.007
4: H11-N1-C2-C3 59°; N1-C2-C3-C4 64°; C5-C6-C7-N8 95°; C6-C7-N8-H21 6°, 0.009
5: H11-N1-C2-C3 174°; N1-C2-C3-C4 64°; C5-C6-C7-N8 98°; C6-C7-N8-H21 -177°, 0.012

NC[C@H]1CC[C@@H](C(N)=O)C1:

1: H11-N1-C2-C3 -158°; N1-C2-C3-C4 -58°; C5-C6-C7-N8 96°; C6-C7-N8-H21 -175°; hydrogen bond N8-H···N1 2.09 Å, 0.000
2: H11-N1-C2-C3 -54°; N1-C2-C3-C4 -51°; C5-C6-C7-N8 -63°; C6-C7-N8-H21 176°; hydrogen bond N1-H···O9 2.18 Å, 0.090
3: H11-N1-C2-C3 176°; N1-C2-C3-C4 63°; C5-C6-C7-N8 -90°; C6-C7-N8-H21 173°, 0.094
4: H11-N1-C2-C3 -67°; N1-C2-C3-C4 65°; C5-C6-C7-N8 -156°; C6-C7-N8-H21 -171°, 0.098
5: H11-N1-C2-C3 -68°; N1-C2-C3-C4 -179°; C5-C6-C7-N8 -160°; C6-C7-N8-H21 -9°, 0.103